# Calculated isomers (gas phase, 298.15 K)

## C8H11F3N6O2 (±0.3 kcal/mol)

isomer: relative enthalpy (kcal/mol)
- NC[C@@H](C=O)[C@H](C/C=N/O)c1nnn(C(F)(F)F)n1: 0.0
- NC[C@@H](C=O)[C@H](C/C=N\O)c1nnn(C(F)(F)F)n1: 0.0
- NC[C@@H](C=O)[C@@H](C/C=N/O)c1nnn(C(F)(F)F)n1: 0.1
- NC[C@@H](C=O)[C@@H](C/C=N\O)c1nnn(C(F)(F)F)n1: 0.3

## C11H11FO2 (±0.2 kcal/mol)

- O=C[C@@H](/C=C/CO)c1ccc(F)cc1: 0.0
- O=C[C@@H](/C=C\CO)c1ccc(F)cc1: 0.4

## C9H12F3N3O3SSi (±0.3 kcal/mol)

- C[Si](C)(C)O/N=C(\C=O)OCc1nnsc1C(F)(F)F: 0.0
- C[Si](C)(C)O/N=C(/C=O)OCc1nnsc1C(F)(F)F: 0.3

## C15H22FN5S (±0.3 kcal/mol)

- CC[C@@]1(/N=N/[C@H]2CC[C@]3(S)[C@@H]2[C@H](F)[C@@H]3C#N)C[C@H]2NNC[C@H]21: 0.0
- CC[C@@]1(/N=N/[C@H]2CC[C@@]3(S)[C@H]2[C@@H](F)[C@H]3C#N)C[C@@H]2NNC[C@H]21: 23.4
- CC[C@@]1(/N=N/[C@H]2CC[C@@]3(S)[C@H]2[C@@H](F)[C@H]3C#N)C[C@H]2NNC[C@@H]21: 24.7
- CC[C@@]1(/N=N/[C@H]2CC[C@@]3(S)[C@H]2[C@H](F)[C@@H]3C#N)C[C@@H]2NNC[C@H]21: 29.0

## C4H8N2O2 (±0.4 kcal/mol)

- N[C@@H]1C[C@H](N)C(=O)O1: 0.0
- CNC(=O)[C@@H](N)C=O: 6.6
- N[C@@H]1NC(=O)[C@@H]1CO: 16.8
- CC(=O)N[C@@H](C)N=O: 48.0
- CC/C=N/C[N+](=O)[O-]: 84.2
- CN(C)/C=C/[N+](=O)[O-]: 88.5
- CC/C=C/N[N+](=O)[O-]: 94.9
- C/C=C/CN[N+](=O)[O-]: 95.0

## C19H17N3O (±1 kcal/mol)

- CNC(=O)c1cc(/N=N/c2ccccc2)cc2ccc(C)cc12: 0.0
- C#CC1(/C=C/c2ccnc3ccc4nnoc4c23)CCCCC1: 64.9

## C4H5FN2O3 (±0.2 kcal/mol)

- O=C1N[C@@H]([N+](=O)[O-])[C@@H]1CF: 0.0
- O=C1N[C@@H]([N+](=O)[O-])[C@H]1CF: 1.0

## C8H10O (±0.19 kcal/mol)

- C=C/C=C/C(=O)CC=C: 0.0
- C=C/C=C\C(=O)CC=C: 1.8